## Tautomeric equilibria, computed (gas phase, 298.15 K, machine-learned potential, ±0.02 eV)

tautomer A: tautomer B; ΔH (A to B) (eV); ΔG (A to B) (eV); B at equilibrium (%)
CC(=O)Oc1ccccc1C(=O)O: C=C(O)Oc1ccccc1C(=O)O; 1.055; 1.087; <1
CC(=O)Oc1ccccc1C(C)=O: C=C(O)Oc1ccccc1C(=C)O; 1.560; 1.598; <1
CC(=O)Oc1ccccc1C(C)=O: C=C(O)Oc1ccccc1C(C)=O; 1.023; 1.049; <1
CC(=O)Oc1ccccc1C(C)=O: C=C(O)c1ccccc1OC(C)=O; 0.456; 0.462; <1
CC(=O)Oc1ccccc1C(C)C: C=C(O)Oc1ccccc1C(C)C; 1.052; 1.075; <1
CC(=O)Oc1ccccc1C(N)=O: C=C(O)Oc1ccccc1C(=N)O; 1.546; 1.608; <1
CC(=O)Oc1ccccc1C(N)=O: C=C(O)Oc1ccccc1C(N)=O; 0.956; 1.004; <1
CC(=O)Oc1ccccc1C(N)=O: CC(=O)Oc1ccccc1C(=N)O; 0.509; 0.520; <1
CC(=O)Oc1ccccc1C=O: C=C(O)Oc1ccccc1C=O; 1.088; 1.077; <1
CC(=O)Oc1ccccc1CN: C=C(O)Oc1ccccc1CN; 0.889; 0.958; <1